# Effects of one substituent, computed (gas phase, 298.15 K, machine-learned potential, ±0.5 kcal/mol)

## Bond dissociation enthalpy

substituent    molecule                     product                               bond dissociation enthalpy (kcal/mol)
carboxy        O=C(O)C1CN(C2CC2)CCO1        O=C(O)C1CN(C2CC2)C[CH]O1 + [H]        98.4
methoxy        COC1CN(C2CC2)CCO1            COC1CN(C2CC2)C[CH]O1 + [H]            97.2
H              C1CN(C2CC2)CCO1              [CH]1CN(C2CC2)CCO1 + [H]              97.1
acetamido      CC(=O)NC1CN(C2CC2)CCO1       CC(=O)NC1CN(C2CC2)C[CH]O1 + [H]       96.3
carbamoyl      NC(=O)C1CN(C2CC2)CCO1        NC(=O)C1CN(C2CC2)C[CH]O1 + [H]        97.9
dimethylamino  CN(C)C1CN(C2CC2)CCO1         CN(C)C1CN(C2CC2)C[CH]O1 + [H]         96.8
isopropyl      CC(C)C1CN(C2CC2)CCO1         CC(C)C1CN(C2CC2)C[CH]O1 + [H]         96.6
nitro          O=[N+]([O-])C1CN(C2CC2)CCO1  O=[N+]([O-])C1CN(C2CC2)C[CH]O1 + [H]  98.8

substituent      molecule               product                        bond dissociation enthalpy (kcal/mol)
cyano            CON1CCOC(C#N)C1        CON1CCO[C](C#N)C1 + [H]        88.9
hydroxy          CON1CCOC(O)C1          CON1CCO[C](O)C1 + [H]          95.4
H                CON1CCOCC1             CON1C[CH]OCC1 + [H]            97.1
amino            CON1CCOC(N)C1          CON1CCO[C](N)C1 + [H]          95.5
benzyl           CON1CCOC(Cc2ccccc2)C1  CON1CCO[C](Cc2ccccc2)C1 + [H]  95.5
acetamido        CON1CCOC(NC(C)=O)C1    CON1CCO[C](NC(C)=O)C1 + [H]    94.7
trifluoromethyl  CON1CCOC(C(F)(F)F)C1   CON1CCO[C](C(F)(F)F)C1 + [H]   96.6
dimethylamino    CON1CCOC(N(C)C)C1      CON1CCO[C](N(C)C)C1 + [H]      94.3

## Deprotonation enthalpy

substituent      molecule                    product                         deprotonation enthalpy (kcal/mol)
vinyl            C=CCC(O)C[N+](=O)[O-]       C=CCC(O)[CH-][N+](=O)[O-]       345.3
formyl           O=CCC(O)C[N+](=O)[O-]       O=CCC(O)[CH-][N+](=O)[O-]       341.1
phenyl           O=[N+]([O-])CC(O)Cc1ccccc1  O=[N+]([O-])[CH-]C(O)Cc1ccccc1  343.9
hydroxymethyl    O=[N+]([O-])CC(O)CCO        O=[N+]([O-])[CH-]C(O)CCO        341.1
ethynyl          C#CCC(O)C[N+](=O)[O-]       C#CCC(O)[CH-][N+](=O)[O-]       344.1
trifluoromethyl  O=[N+]([O-])CC(O)CC(F)(F)F  O=[N+]([O-])[CH-]C(O)CC(F)(F)F  339.4
hydroxy          O=[N+]([O-])CC(O)CO         O=[N+]([O-])[CH-]C(O)CO         341.8
carbamoyl        NC(=O)CC(O)C[N+](=O)[O-]    NC(=O)CC(O)[CH-][N+](=O)[O-]    339.4